**Computed conformers (isolated molecules, atoms numbered as in the SMILES, hydrogens last, ±0.1 kcal/mol)**

**OC[C@]1(F)CC[C@H](S)C1**

conformer: shape, relative energy (kcal/mol)
1: H10-O1-C2-C3 59°; O1-C2-C3-F4 -61°; C6-C7-S8-H18 177°, 0.00
2: H10-O1-C2-C3 -58°; O1-C2-C3-F4 61°; C6-C7-S8-H18 175°, 0.07
3: H10-O1-C2-C3 58°; O1-C2-C3-F4 -60°; C6-C7-S8-H18 66°, 0.76
4: H10-O1-C2-C3 -59°; O1-C2-C3-F4 61°; C6-C7-S8-H18 66°, 0.79
5: H10-O1-C2-C3 180°; O1-C2-C3-F4 180°; C6-C7-S8-H18 -60°, 1.13

**OC[C@]1(F)CC[C@@H](S)C1**

1: H10-O1-C2-C3 -59°; O1-C2-C3-F4 62°; C6-C7-S8-H18 61°, 0.00
2: H10-O1-C2-C3 -59°; O1-C2-C3-F4 63°; C6-C7-S8-H18 -67°, 0.21
3: H10-O1-C2-C3 56°; O1-C2-C3-F4 -58°; C6-C7-S8-H18 -180°, 0.24
4: H10-O1-C2-C3 -58°; O1-C2-C3-F4 63°; C6-C7-S8-H18 -178°, 0.37
5: H10-O1-C2-C3 59°; O1-C2-C3-F4 -64°; C6-C7-S8-H18 -66°, 0.84

**O=CONc1nnsc1Oc1nn[nH]n1**

1: O1-C2-O3-N4 179°; C2-O3-N4-C5 -119°; O3-N4-C5-N6 -117°; S8-C9-O10-C11 6°; C9-O10-C11-N12 0°, 0.00
2: O1-C2-O3-N4 3°; C2-O3-N4-C5 140°; O3-N4-C5-N6 130°; S8-C9-O10-C11 134°; C9-O10-C11-N12 154°, 1.46
3: O1-C2-O3-N4 -179°; C2-O3-N4-C5 122°; O3-N4-C5-N6 128°; S8-C9-O10-C11 -84°; C9-O10-C11-N12 11°, 1.78
4: O1-C2-O3-N4 -1°; C2-O3-N4-C5 119°; O3-N4-C5-N6 -132°; S8-C9-O10-C11 -127°; C9-O10-C11-N12 26°; hydrogen bond N4-H···O1 2.04 Å, 2.09
5: O1-C2-O3-N4 176°; C2-O3-N4-C5 -130°; O3-N4-C5-N6 -151°; S8-C9-O10-C11 -126°; C9-O10-C11-N12 10°, 2.12

**CC(=O)O/C=C/C=C/C1CCC1**

1: C1-C2-O4-C5 -179°; C2-O4-C5-C6 -177°; C5-C6-C7-C8 -179°; C7-C8-C9-C10 130°, 0.00
2: C1-C2-O4-C5 -179°; C2-O4-C5-C6 -179°; C5-C6-C7-C8 -180°; C7-C8-C9-C10 -132°, 1.09
3: C1-C2-O4-C5 180°; C2-O4-C5-C6 180°; C5-C6-C7-C8 -180°; C7-C8-C9-C10 52°, 1.91
4: C1-C2-O4-C5 180°; C2-O4-C5-C6 180°; C5-C6-C7-C8 180°; C7-C8-C9-C10 -51°, 3.70
5: C1-C2-O4-C5 -179°; C2-O4-C5-C6 -179°; C5-C6-C7-C8 -34°; C7-C8-C9-C10 -53°, 5.01